Relaxed molecules: calculated positions (Å); atoms in the order of the SMILES, hydrogens last

atom	x (Å)	y (Å)	z (Å)
C1	-3.058	0.490	-0.696
Si2	-1.722	-0.005	0.512
C3	-2.066	-1.719	1.168
C4	-1.681	1.221	1.920
C5	-0.077	0.008	-0.355
C6	0.678	-1.089	-0.444
O7	1.894	-1.234	-1.061
C8	2.363	-0.159	-1.801
O9	2.793	0.939	-0.998
C10	3.921	0.765	-0.284
F11	4.292	1.945	0.180
F12	4.920	0.270	-1.023
F13	3.759	-0.056	0.750
H14	-4.034	0.511	-0.210
H15	-3.111	-0.210	-1.531
H16	-2.870	1.484	-1.104
H17	-2.091	-2.460	0.368
H18	-1.317	-2.031	1.897
H19	-3.038	-1.741	1.665
H20	-0.919	0.953	2.652
H21	-2.644	1.258	2.432
H22	-1.459	2.226	1.560
H23	0.296	0.939	-0.771
H24	0.395	-2.039	-0.012
H25	3.193	-0.532	-2.389
H26	1.581	0.266	-2.426

Bonds of each atom but hydrogen, with their lengths:
C1: Si2 1.868, H14 1.091, H15 1.091, H16 1.091
Si2: C1 1.868, C3 1.867, C4 1.867, C5 1.860
C3: Si2 1.867, H17 1.091, H18 1.091, H19 1.092
C4: Si2 1.867, H20 1.090, H21 1.091, H22 1.090
C5: Si2 1.860, C6 1.335, H23 1.086
C6: C5 1.335, O7 1.371, H24 1.081
O7: C6 1.371, C8 1.387
C8: O7 1.387, O9 1.427, H25 1.083, H26 1.088
O9: C8 1.427, C10 1.346
C10: O9 1.346, F11 1.321, F12 1.338, F13 1.330
F11: C10 1.321
F12: C10 1.338
F13: C10 1.330

Double bond: C5=C6

C5=C6 E: Si2 and O7 on opposite sides

SMILES: C[Si](C)(C)/C=C/OCOC(F)(F)F

atom	x (Å)	y (Å)	z (Å)
C1	-2.460	2.645	1.612
S2	-2.980	1.898	0.056
C3	-1.560	0.993	-0.338
C4	-1.477	0.162	-1.389
C5	-0.266	-0.593	-1.701
O6	-0.180	-1.429	-2.561
O7	0.793	-0.237	-0.904
C8	1.951	-1.008	-1.067
O9	1.895	-2.180	-0.269
C10	2.294	-2.038	1.006
F11	2.157	-3.200	1.612
F12	1.586	-1.124	1.674
F13	3.577	-1.665	1.094
H14	-1.578	3.262	1.465
H15	-3.284	3.274	1.939
H16	-2.274	1.882	2.361
H17	-0.705	1.126	0.314
H18	-2.312	-0.021	-2.051
H19	2.786	-0.383	-0.768
H20	2.039	-1.361	-2.087

Bonds of each atom but hydrogen, with their lengths:
C1: S2 1.803, H14 1.086, H15 1.087, H16 1.085
S2: C1 1.803, C3 1.729
C3: S2 1.729, C4 1.342, H17 1.083
C4: C3 1.342, C5 1.461, H18 1.081
C5: C4 1.461, O6 1.202, O7 1.372
O6: C5 1.202
O7: C5 1.372, C8 1.401
C8: O7 1.401, O9 1.419, H19 1.085, H20 1.083
O9: C8 1.419, C10 1.343
C10: O9 1.343, F11 1.318, F12 1.335, F13 1.339
F11: C10 1.318
F12: C10 1.335
F13: C10 1.339

Double bonds: C3=C4, C5=O6

C3=C4 E: S2 and C5 on opposite sides

SMILES: CS/C=C/C(=O)OCOC(F)(F)F

atom	x (Å)	y (Å)	z (Å)
C1	-3.592	1.664	1.048
C2	-3.397	1.822	-0.259
O3	-2.624	1.062	-1.086
C4	-1.874	0.026	-0.456
C5	-0.859	-0.442	-1.444
C6	0.414	-0.674	-1.133
O7	0.871	-0.543	0.142
C8	2.216	-0.308	0.311
C9	2.972	0.409	-0.607
C10	4.323	0.626	-0.346
C11	4.904	0.146	0.820
C12	4.126	-0.557	1.736
C13	2.782	-0.789	1.486
C14	-2.766	-1.147	-0.032
N15	-3.827	-1.368	-0.846
O16	-2.476	-1.845	0.917
H17	-3.148	0.873	1.634
H18	-4.236	2.367	1.551
H19	-3.866	2.616	-0.820
H20	-1.384	0.398	0.444
H21	-1.192	-0.640	-2.452
H22	1.137	-1.029	-1.858
H23	2.513	0.810	-1.500
H24	4.916	1.183	-1.058
H25	5.951	0.321	1.016
H26	4.570	-0.933	2.647
H27	2.160	-1.338	2.178
H28	-4.123	-0.644	-1.474
H29	-4.491	-2.066	-0.560

Bonds of each atom but hydrogen, with their lengths:
C1: C2 1.331, H17 1.080, H18 1.078
C2: C1 1.331, O3 1.363, H19 1.079
O3: C2 1.363, C4 1.426
C4: O3 1.426, C5 1.492, C14 1.533, H20 1.090
C5: C4 1.492, C6 1.331, H21 1.080
C6: C5 1.331, O7 1.361, H22 1.084
O7: C6 1.361, C8 1.376
C8: O7 1.376, C9 1.389, C13 1.390
C9: C8 1.389, C10 1.393, H23 1.081
C10: C9 1.393, C11 1.388, H24 1.081
C11: C10 1.388, C12 1.392, H25 1.079
C12: C11 1.392, C13 1.387, H26 1.081
C13: C8 1.390, C12 1.387, H27 1.080
C14: C4 1.533, N15 1.355, O16 1.213
N15: C14 1.355, H28 1.003, H29 1.005
O16: C14 1.213

Double bonds: C1=C2, C5=C6, C14=O16
Aromatic bonds: C8:C9, C8:C13, C9:C10, C10:C11, C11:C12, C12:C13

C4 [C@H]: H20, C5, C14 anticlockwise seen from O3
C5=C6 Z: C4 and O7 on the same side

SMILES: C=CO[C@H](/C=C\Oc1ccccc1)C(N)=O